One bond to hydrogen stretched or pressed, computed positions (Å) and forces (eV/Å, ±0.009). Atoms in the order of the SMILES, hydrogens last

molecule                               bond     relaxed length (Å)  length (Å)  force on H, away from its neighbour (eV/Å)  energy above the relaxed shape (eV)
CC(=O)[C@H](c1ccccc1)c1cccs1           C12–H25  1.081               1.189       -2.805                                      0.168
O=[N+]([O-])c1ccc(-c2cc(Cl)[nH]n2)cc1  N12–H19  1.004               1.305       -5.805                                      1.183
FC[C@@H]1C=C[C@H](S)C=C1               C2–H11   1.090               0.959       6.369                                       0.366

**CC(=O)[C@H](c1ccccc1)c1cccs1**

{"atoms": ["C", "C", "O", "C", "C", "C", "C", "C", "C", "C", "C", "C", "C", "C", "S", "H", "H", "H", "H", "H", "H", "H", "H", "H", "H", "H", "H"],
 "positions": [[1.005, -2.984, 0.093], [1.362, -1.551, 0.374], [2.499, -1.14, 0.318], [0.189, -0.621, 0.671], [-0.404, -0.211, -0.672], [0.361, 0.502, -1.596], [-0.184, 0.872, -2.818], [-1.497, 0.534, -3.131], [-2.262, -0.179, -2.217], [-1.715, -0.551, -0.993], [0.521, 0.558, 1.538], [-0.359, 1.164, 2.395], [0.178, 2.314, 3.03], [1.461, 2.562, 2.635], [2.025, 1.398, 1.515], [1.878, -3.521, -0.263], [0.205, -3.03, -0.646], [0.633, -3.449, 1.008], [-0.575, -1.202, 1.193], [1.383, 0.767, -1.353], [0.416, 1.425, -3.526], [-1.92, 0.826, -4.082], [-3.282, -0.446, -2.453], [-2.313, -1.106, -0.28], [-1.465, 0.762, 2.566], [-0.357, 2.918, 3.746], [2.116, 3.351, 2.964]],
 "forces": [[0.001, -0.032, 0.024], [0.004, 0.03, -0.003], [0.005, -0.003, 0.003], [-0.017, -0.04, -0.031], [0.017, 0.024, -0.015], [0.022, -0.012, 0.036], [0.017, 0.003, 0.007], [-0.026, 0.002, -0.016], [-0.005, 0.002, -0.019], [-0.009, -0.026, 0.033], [-0.09, -0.046, 0.016], [-2.416, -0.897, 0.359], [-0.056, 0.023, 0.052], [-0.039, -0.014, -0.001], [-0.001, 0.007, 0.001], [-0.005, 0.004, 0.002], [-0.013, 0.0, -0.005], [0.009, 0.012, -0.018], [0.005, 0.01, 0.006], [-0.021, -0.003, -0.008], [0.003, 0.007, -0.009], [0.003, -0.005, 0.007], [-0.001, 0.002, 0.003], [0.006, 0.014, -0.014], [2.609, 0.946, -0.408], [0.003, 0.001, -0.005], [-0.007, -0.008, 0.0]]}

**O=[N+]([O-])c1ccc(-c2cc(Cl)[nH]n2)cc1**

{"atoms": ["O", "N", "O", "C", "C", "C", "C", "C", "C", "C", "Cl", "N", "N", "C", "C", "H", "H", "H", "H", "H", "H"],
 "positions": [[2.06, 1.09, -4.13], [0.928, 0.689, -3.899], [0.075, 0.484, -4.749], [0.57, 0.433, -2.5], [-0.705, -0.027, -2.207], [-1.037, -0.268, -0.884], [-0.105, -0.052, 0.135], [-0.469, -0.307, 1.532], [0.33, -0.157, 2.691], [-0.503, -0.527, 3.716], [-0.249, -0.599, 5.396], [-1.691, -0.863, 3.172], [-1.694, -0.737, 1.838], [1.171, 0.411, -0.195], [1.518, 0.657, -1.515], [-1.411, -0.189, -3.005], [-2.023, -0.626, -0.627], [1.35, 0.166, 2.782], [-2.76, -1.272, 3.798], [1.903, 0.582, 0.582], [2.498, 1.016, -1.787]],
 "forces": [[0.014, 0.007, 0.0], [0.02, 0.003, 0.027], [-0.029, -0.006, -0.023], [0.019, 0.002, -0.017], [-0.003, -0.005, 0.023], [-0.039, -0.009, 0.001], [-0.002, 0.002, -0.006], [0.116, 0.026, 0.075], [-0.012, 0.002, -0.119], [-0.112, -0.06, 0.319], [-0.005, -0.004, -0.029], [-4.48, -1.69, 2.281], [-0.274, -0.102, 0.194], [0.004, -0.005, 0.014], [-0.003, 0.003, -0.008], [-0.007, 0.001, -0.014], [0.021, 0.007, -0.001], [-0.008, 0.002, 0.011], [4.788, 1.828, -2.727], [-0.006, 0.003, -0.004], [-0.003, -0.004, 0.004]]}

**FC[C@@H]1C=C[C@H](S)C=C1**

{"atoms": ["F", "C", "C", "C", "C", "C", "S", "C", "C", "H", "H", "H", "H", "H", "H", "H", "H", "H"],
 "positions": [[-1.345, 1.676, -2.373], [-0.669, 1.738, -1.164], [-1.06, 0.554, -0.291], [-0.462, 0.726, 1.072], [0.384, -0.143, 1.626], [0.839, -1.391, 0.942], [2.668, -1.408, 0.781], [0.187, -1.607, -0.384], [-0.661, -0.738, -0.934], [-0.935, 2.681, -0.686], [0.272, 1.726, -1.351], [-2.153, 0.588, -0.206], [-0.743, 1.615, 1.624], [0.788, 0.042, 2.613], [0.666, -2.255, 1.59], [2.733, -0.336, -0.019], [0.449, -2.518, -0.907], [-1.087, -0.947, -1.907]],
 "forces": [[-0.101, -0.013, -0.121], [-5.954, 0.131, 1.328], [-0.129, 0.04, 0.046], [-0.013, 0.007, -0.024], [0.017, -0.029, 0.037], [0.0, 0.011, -0.002], [0.003, 0.018, -0.016], [-0.006, -0.021, -0.003], [0.018, -0.013, -0.024], [-0.099, -0.014, 0.037], [6.238, -0.104, -1.284], [0.021, -0.019, 0.007], [0.005, 0.004, 0.004], [-0.006, -0.007, -0.017], [0.001, 0.004, 0.002], [0.004, -0.016, 0.01], [-0.004, 0.013, 0.011], [0.006, 0.005, 0.011]]}